# Heats of reaction (calculated, gas phase, 298.15 K, from a machine-learned potential, ±2 kJ/mol)

reaction: heat of reaction (kJ/mol) | ΔG (kJ/mol)
COC(=O)CN(C)N=O + ClCl -> CN(CC(=O)OCCl)N=O + Cl: -116.9 | -113.8
COC(=O)CN(C)N=O + C -> CN(C)N=O + COC(C)=O: 6.7 | -7.4
COC(=O)CN(C)N=O + C -> CCN(C)N=O + COC=O: 28.9 | 18.9
COC(=O)CN(C)N=O + ClCl -> COC(=O)C(Cl)N(C)N=O + Cl: -108.0 | -106.5
COC(=O)CN(C)N=O + O -> CN(CC(=O)O)N=O + CO: 22.3 | 16.9
N#CCCC(O)CO + C -> CC(O)CCC#N + CO: 26.8 | 17.6
N#CCCC(O)CO + O -> NC(=O)CCC(O)CO: -73.2 | -27.4
N#CCCC(O)CO + ClCl -> N#CC(Cl)CC(O)CO + Cl: -100.3 | -98.1
N#CCCC(O)CO -> N#CCCC(O)C=O + [H][H]: 80.9 | 44.4
N#CCCC(O)CO -> N#CCC=CCO + O: 56.6 | 8.2
N#CCCC(O)CO -> N#CCCC(=O)CO + [H][H]: 64.4 | 25.3
N#CCCC(O)CO + ClCl -> N#CCCC(O)C(O)Cl + Cl: -144.8 | -140.7
N#CCCC(O)CO + C -> CCCC#N + OCCO: 30.1 | 20.5
CC(=S)OCC=O + NO -> CC(=S)OCC=NO + O: -55.9 | -50.6
CC(=S)OCC=O + O -> CC(=S)OCC(O)O: -34.1 | 12.8
CC(=S)OCC=O + ClCl -> O=CCOC(=S)CCl + Cl: -98.5 | -95.1
CC(=S)OCC=O + ClCl -> CC(=S)OC(Cl)C=O + Cl: -110.3 | -109.1
CC(=S)OCC=O + CN -> CN=CCOC(C)=S + O: -24.0 | -20.1
CC(=S)OCC=O + [H][H] -> CC(=S)OCCO: -85.3 | -49.4
CC(=S)OCC=O + C#N -> CC(=S)OCC(O)C#N: -61.1 | -14.7
CC(=S)OCC=O + C -> CC=O + COC(C)=S: 5.3 | -3.7
CC(CCN)C(F)(F)F + ClCl -> CC(Cl)(CCN)C(F)(F)F + Cl: -110.9 | -107.1
CC(CCN)C(F)(F)F + C -> CC(C)CCN + FC(F)F: 45.3 | 37.4
CC(CCN)C(F)(F)F + C -> CCC(F)(F)F + CCCN: 16.5 | 5.7
CC(CCN)C(F)(F)F + ClCl -> NCCC(CCl)C(F)(F)F + Cl: -104.5 | -101.4
CS(=O)C1=CC1C=O + NO -> CS(=O)C1=CC1C=NO + O: -46.0 | -40.2
CS(=O)C1=CC1C=O + Br -> CS(=O)C1(Br)CC1C=O: -171.3 | -121.7
CS(=O)C1=CC1C=O + Br -> CS(=O)C1C(Br)C1C=O: -164.6 | -116.0
CS(=O)C1=CC1C=O + O -> CS(=O)C1(O)CC1C=O: -164.7 | -110.1
CS(=O)C1=CC1C=O + O -> CS(=O)C1C(O)C1C=O: -162.4 | -107.9
CS(=O)C1=CC1C=O + ClCl -> CS(=O)C1=CC1(Cl)C=O + Cl: -120.5 | -118.6
CS(=O)C1=CC1C=O + CN -> CN=CC1C=C1S(C)=O + O: -19.7 | -14.0
CS(=O)C1=CC1C=O + BrBr -> CS(=O)C1(Br)C(Br)C1C=O: -194.8 | -142.2
CC(=O)CC1CC1 + C#N -> CC(O)(C#N)CC1CC1: -52.2 | -0.9
CC(=O)CC1CC1 + [H][H] -> CC(=O)CC(C)C: -160.9 | -126.4
CC(=O)CC1CC1 + ClCl -> CC(=O)CC1(Cl)CC1 + Cl: -123.0 | -117.6
CC(=O)CC1CC1 + C -> CC(C)=O + CC1CC1: 9.4 | 1.9
CC(=O)CC1CC1 + [H][H] -> CCCCC(C)=O: -154.3 | -121.0
CC(=O)CC1CC1 + O -> CC(O)(O)CC1CC1: -28.1 | 25.0
CC(=O)CC1CC1 + [H][H] -> CC(O)CC1CC1: -61.8 | -20.9
CC(=O)CC1CC1 + NO -> CC(CC1CC1)=NO + O: -46.2 | -39.6
CSCCC(C)Cl + C -> CC + CSCCCCl: 25.1 | 20.7
CSCCC(C)Cl + C -> CCCSC + CCCl: 27.0 | 15.9
CSCCC(C)Cl -> CC=CCSC + Cl: 62.8 | 16.0
CSCCC(C)Cl + ClCl -> CSC(Cl)CC(C)Cl + Cl: -126.6 | -123.6
CSCCC(C)Cl -> C=CCCSC + Cl: 78.0 | 30.8
CSCCC(C)Cl + OO -> CC(Cl)CCS(C)=O + O: -220.3 | -214.6
CSCCC(C)Cl + O -> CSCCC(C)O + Cl: 18.8 | 22.7
CSCCC(C)Cl + ClCl -> CC(Cl)CCSCCl + Cl: -115.6 | -111.4
COC=[N+]=[N-] + O -> COCO + N#N: -297.6 | -290.8
COC=[N+]=[N-] + ClCl -> [N-]=[N+]=COCCl + Cl: -128.8 | -125.4
CCCOCNC(C)=O + ClCl -> CC(=O)NCOCCCCl + Cl: -132.1 | -129.6
CCCOCNC(C)=O + ClCl -> CC(=O)NCOCC(C)Cl + Cl: -137.2 | -134.6
CCCOCNC(C)=O + O -> CC(=O)O + CCCOCN: 9.5 | 0.7
CCCOCNC(C)=O + C -> CCC + COCNC(C)=O: 17.5 | 7.7
CC(=O)OC(CF)=NO + ClCl -> O=C(CCl)OC(CF)=NO + Cl: -88.9 | -84.7
CC(=O)OC(CF)=NO + C -> CC + O=COC(CF)=NO: 46.0 | 44.8
CC(=O)OC(CF)=NO + O -> CC(=O)O + ON=C(O)CF: -36.1 | -40.8
CC(=O)OC(CF)=NO + [H][H] -> CC(=O)OC(CF)NO: -83.8 | -46.8
CC(=O)OC(CF)=NO + ClCl -> CC(=O)OC(=NO)C(F)Cl + Cl: -109.1 | -104.8
C1CCC2NSCC2C1 + ClCl -> ClC1SNC2CCCCC21 + Cl: -123.7 | -121.8
C1CCC2NSCC2C1 + ClCl -> ClC12CCCCC1NSC2 + Cl: -137.1 | -132.7
C=C(C)CC(N)=S + C -> C=CCC(N)=S + CC: 29.1 | 24.9
C=C(C)CC(N)=S + [H][H] -> CC(C)CC(N)=S: -116.4 | -80.0
C=C(C)CC(N)=S + BrBr -> CC(Br)(CBr)CC(N)=S: -114.5 | -63.8
C=C(C)CC(N)=S + Cl -> CC(C)(Cl)CC(N)=S: -71.1 | -22.9
C=C(C)CC(N)=S + Br -> CC(C)(Br)CC(N)=S: -76.7 | -28.0
C=C(C)CC(N)=S + ClCl -> C=C(C)C(Cl)C(N)=S + Cl: -116.7 | -113.6
C=C(C)CC(N)=S + O -> CC(C)(O)CC(N)=S: -60.6 | -10.7
C=C(C)CC(N)=S + ClCl -> C=C(CCl)CC(N)=S + Cl: -113.3 | -109.4